Calculated conformers (isolated molecules, atoms numbered as in the SMILES, hydrogens last, machine-learned potential, ±0.4 kJ/mol)

C#Cc1cnccc1/C=N/O

conformer,shape,ΔE (kJ/mol)
1,C7-C8-C9-N10 0°; C9-N10-O11-H17 -180°,0.00
2,C7-C8-C9-N10 -180°; C9-N10-O11-H17 -180°,13.29

17
C#Cc1cnccc1/C=N/O conformer 1, 0.00 kJ/mol
C -2.511 -1.341 -1.569
C -1.860 -0.749 -0.744
C -1.100 -0.046 0.241
C -1.751 0.486 1.363
N -1.138 1.152 2.333
C 0.187 1.316 2.213
C 0.930 0.833 1.150
C 0.286 0.132 0.130
C 1.007 -0.411 -1.021
N 2.272 -0.254 -1.106
O 2.759 -0.846 -2.267
H -3.085 -1.863 -2.294
H -2.821 0.354 1.461
H 0.670 1.861 3.012
H 1.996 0.993 1.102
H 0.458 -0.947 -1.789
H 3.702 -0.672 -2.216

17
C#Cc1cnccc1/C=N/O conformer 2, 13.29 kJ/mol
C -0.059 2.708 1.450
C 0.231 1.631 0.988
C 0.700 0.375 0.501
C 2.005 -0.005 0.846
N 2.592 -1.138 0.473
C 1.871 -1.967 -0.288
C 0.572 -1.695 -0.687
C -0.048 -0.507 -0.298
C -1.420 -0.295 -0.757
N -2.089 0.753 -0.468
O -3.358 0.680 -1.039
H -0.350 3.651 1.839
H 2.591 0.664 1.462
H 2.356 -2.885 -0.589
H 0.037 -2.404 -1.303
H -1.870 -1.073 -1.370
H -3.760 1.506 -0.761

CO/C(C[N+](=O)[O-])=N/CN

conformer,shape,ΔE (kJ/mol)
1,C1-O2-C3-C4 -177°; O2-C3-C4-N5 84°; C3-C4-N5-O6 -132°; C3-N8-C9-N10 107°; N8-C9-N10-H18 -61°,0.00
2,C1-O2-C3-C4 180°; O2-C3-C4-N5 -112°; C3-C4-N5-O6 -166°; C3-N8-C9-N10 -113°; N8-C9-N10-H18 61°,0.81
3,C1-O2-C3-C4 176°; O2-C3-C4-N5 -75°; C3-C4-N5-O6 139°; C3-N8-C9-N10 71°; N8-C9-N10-H18 58°,3.10
4,C1-O2-C3-C4 -176°; O2-C3-C4-N5 87°; C3-C4-N5-O6 172°; C3-N8-C9-N10 55°; N8-C9-N10-H18 177°,3.90

19
CO/C(C[N+](=O)[O-])=N/CN conformer 1, 0.00 kJ/mol
C -1.187 -2.071 1.226
O -1.528 -1.033 0.306
C -0.482 -0.406 -0.269
C -1.018 0.697 -1.146
N -1.281 1.925 -0.326
O -2.352 2.483 -0.478
O -0.384 2.296 0.417
N 0.710 -0.747 -0.039
C 1.834 0.011 -0.582
N 2.522 0.786 0.422
H -0.562 -1.678 2.024
H -2.133 -2.431 1.616
H -0.649 -2.867 0.717
H -1.965 0.415 -1.589
H -0.309 1.003 -1.907
H 1.541 0.693 -1.383
H 2.531 -0.711 -1.001
H 1.879 1.455 0.826
H 2.833 0.179 1.169

19
CO/C(C[N+](=O)[O-])=N/CN conformer 2, 0.81 kJ/mol
C 0.105 -2.740 0.439
O -0.713 -1.640 0.841
C -0.205 -0.422 0.572
C -1.172 0.635 1.040
N -1.791 1.391 -0.101
O -2.372 2.420 0.198
O -1.700 0.925 -1.224
N 0.924 -0.271 0.027
C 1.402 1.069 -0.303
N 1.500 1.294 -1.725
H 1.075 -2.688 0.926
H 0.250 -2.725 -0.638
H -0.437 -3.628 0.745
H -0.712 1.385 1.674
H -2.003 0.176 1.567
H 0.780 1.864 0.119
H 2.395 1.169 0.131
H 0.585 1.202 -2.148
H 2.089 0.584 -2.139

19
CO/C(C[N+](=O)[O-])=N/CN conformer 3, 3.10 kJ/mol
C 0.252 -1.888 1.986
O 0.148 -0.479 1.776
C 0.085 -0.090 0.493
C -0.123 1.400 0.435
N -1.540 1.733 0.787
O -1.729 2.698 1.506
O -2.410 1.032 0.294
N 0.198 -0.908 -0.463
C 0.073 -0.396 -1.818
N 1.250 0.404 -2.155
H 0.254 -2.018 3.062
H -0.595 -2.397 1.533
H 1.170 -2.270 1.546
H 0.504 1.911 1.156
H 0.056 1.783 -0.564
H -0.814 0.234 -1.922
H -0.060 -1.262 -2.466
H 2.077 -0.172 -2.059
H 1.204 0.687 -3.126

19
CO/C(C[N+](=O)[O-])=N/CN conformer 4, 3.90 kJ/mol
C -0.652 2.363 1.396
O -0.653 0.944 1.555
C 0.040 0.259 0.635
C -0.118 -1.215 0.871
N -1.338 -1.754 0.184
O -1.455 -2.966 0.193
O -2.128 -0.966 -0.302
N 0.721 0.844 -0.258
C 1.450 0.043 -1.226
N 0.565 -0.891 -1.916
H -1.274 2.742 2.199
H -1.064 2.629 0.426
H 0.360 2.753 1.469
H 0.711 -1.795 0.486
H -0.270 -1.417 1.928
H 2.233 -0.539 -0.730
H 1.946 0.747 -1.896
H 1.083 -1.407 -2.616
H -0.159 -0.375 -2.400

CO/C(C[N+](=O)[O-])=N\CN

conformer,shape,ΔE (kJ/mol)
1,C1-O2-C3-C4 -4°; O2-C3-C4-N5 70°; C3-C4-N5-O6 -163°; C3-N8-C9-N10 180°; N8-C9-N10-H18 -59°,0.00
2,C1-O2-C3-C4 2°; O2-C3-C4-N5 -74°; C3-C4-N5-O6 -8°; C3-N8-C9-N10 179°; N8-C9-N10-H18 -59°,0.08
3,C1-O2-C3-C4 27°; O2-C3-C4-N5 69°; C3-C4-N5-O6 72°; C3-N8-C9-N10 174°; N8-C9-N10-H18 -58°,4.82
4,C1-O2-C3-C4 -3°; O2-C3-C4-N5 180°; C3-C4-N5-O6 91°; C3-N8-C9-N10 -179°; N8-C9-N10-H18 -57°,7.68
5,C1-O2-C3-C4 1°; O2-C3-C4-N5 73°; C3-C4-N5-O6 -173°; C3-N8-C9-N10 169°; N8-C9-N10-H18 57°,9.10

19
CO/C(C[N+](=O)[O-])=N\CN conformer 1, 0.00 kJ/mol
C -1.429 -1.380 1.218
O -0.282 -0.550 1.053
C 0.100 -0.161 -0.187
C -0.630 -0.672 -1.391
N -2.017 -0.104 -1.511
O -2.777 -0.692 -2.261
O -2.278 0.903 -0.876
N 1.098 0.596 -0.365
C 1.807 1.061 0.826
N 2.929 1.915 0.526
H -1.332 -2.312 0.662
H -2.338 -0.857 0.929
H -1.471 -1.607 2.278
H -0.097 -0.337 -2.275
H -0.753 -1.750 -1.421
H 2.162 0.202 1.398
H 1.111 1.606 1.465
H 3.586 1.422 -0.063
H 2.614 2.717 -0.003

19
CO/C(C[N+](=O)[O-])=N\CN conformer 2, 0.08 kJ/mol
C 1.258 1.645 1.107
O 0.939 0.804 0.002
C -0.233 0.125 -0.014
C -1.210 0.286 1.110
N -0.774 -0.420 2.363
O 0.205 -1.144 2.307
O -1.456 -0.217 3.353
N -0.550 -0.626 -0.981
C 0.415 -0.755 -2.074
N -0.021 -1.648 -3.117
H 0.541 2.460 1.204
H 1.319 1.077 2.032
H 2.233 2.061 0.881
H -2.145 -0.180 0.820
H -1.392 1.315 1.406
H 1.363 -1.116 -1.673
H 0.603 0.229 -2.507
H -0.189 -2.567 -2.729
H -0.905 -1.331 -3.491

19
CO/C(C[N+](=O)[O-])=N\CN conformer 3, 4.82 kJ/mol
C -0.517 -2.057 -1.028
O 0.065 -1.204 -0.038
C -0.072 0.140 -0.161
C -1.262 0.691 -0.898
N -2.517 0.444 -0.105
O -2.670 1.108 0.902
O -3.291 -0.408 -0.520
N 0.733 0.948 0.383
C 1.871 0.382 1.110
N 2.802 1.379 1.573
H -1.600 -1.966 -1.053
H -0.095 -1.843 -2.010
H -0.243 -3.065 -0.734
H -1.426 0.239 -1.870
H -1.145 1.765 -0.961
H 2.398 -0.329 0.474
H 1.495 -0.173 1.970
H 3.147 1.916 0.788
H 2.327 2.034 2.179

19
CO/C(C[N+](=O)[O-])=N\CN conformer 4, 7.68 kJ/mol
C -2.220 -1.365 -0.027
O -1.140 -0.695 0.616
C -0.159 -0.125 -0.132
C -0.253 -0.297 -1.628
N 0.892 0.396 -2.277
O 1.901 -0.261 -2.463
O 0.728 1.565 -2.580
N 0.795 0.510 0.385
C 0.831 0.637 1.842
N 1.959 1.397 2.317
H -2.797 -0.683 -0.650
H -1.871 -2.209 -0.620
H -2.852 -1.733 0.773
H -0.187 -1.344 -1.913
H -1.157 0.154 -2.027
H -0.086 1.116 2.187
H 0.865 -0.358 2.288
H 2.816 0.970 1.993
H 1.936 2.325 1.915